**Bond dissociation enthalpy by substituent, calculated (gas phase, 298.15 K, ±0.03 eV)**

substituent: molecule; product; bond dissociation enthalpy (eV)
dimethylamino: COCOC(=O)c1cccc(N(C)C)c1; COCOC(=O)c1[c]c(N(C)C)ccc1 + [H]; 4.890
isopropyl: COCOC(=O)c1cccc(C(C)C)c1; COCOC(=O)c1[c]c(C(C)C)ccc1 + [H]; 4.903
cyclopropyl: COCOC(=O)c1cccc(C2CC2)c1; COCOC(=O)c1[c]c(C2CC2)ccc1 + [H]; 4.906
aminomethyl: COCOC(=O)c1cccc(CN)c1; COCOC(=O)c1[c]c(CN)ccc1 + [H]; 4.924
ethyl: CCc1cccc(C(=O)OCOC)c1; CCc1[c]c(C(=O)OCOC)ccc1 + [H]; 4.928
acetamido: COCOC(=O)c1cccc(NC(C)=O)c1; COCOC(=O)c1[c]c(NC(C)=O)ccc1 + [H]; 4.953
carboxy: COCOC(=O)c1cccc(C(=O)O)c1; COCOC(=O)c1[c]c(C(=O)O)ccc1 + [H]; 4.979
amino: COCOC(=O)c1cccc(N)c1; COCOC(=O)c1[c]c(N)ccc1 + [H]; 4.983
hydroxy: COCOC(=O)c1cccc(O)c1; COCOC(=O)c1[c]c(O)ccc1 + [H]; 4.989
ethynyl: C#Cc1cccc(C(=O)OCOC)c1; C#Cc1[c]c(C(=O)OCOC)ccc1 + [H]; 4.994
acetoxy: COCOC(=O)c1cccc(OC(C)=O)c1; COCOC(=O)c1[c]c(OC(C)=O)ccc1 + [H]; 5.019
nitro: COCOC(=O)c1cccc([N+](=O)[O-])c1; COCOC(=O)c1[c]c([N+](=O)[O-])ccc1 + [H]; 5.053

carboxy: CS(=O)(=O)CC(=O)c1cccc(C(=O)O)c1; CS(=O)(=O)CC(=O)c1[c]ccc(C(=O)O)c1 + [H]; 4.874
aminomethyl: CS(=O)(=O)CC(=O)c1cccc(CN)c1; CS(=O)(=O)CC(=O)c1[c]ccc(CN)c1 + [H]; 4.875
ethynyl: C#Cc1cccc(C(=O)CS(C)(=O)=O)c1; C#Cc1cc[c]c(C(=O)CS(C)(=O)=O)c1 + [H]; 4.880
ethyl: CCc1cccc(C(=O)CS(C)(=O)=O)c1; CCc1cc[c]c(C(=O)CS(C)(=O)=O)c1 + [H]; 4.885
trifluoromethyl: CS(=O)(=O)CC(=O)c1cccc(C(F)(F)F)c1; CS(=O)(=O)CC(=O)c1[c]ccc(C(F)(F)F)c1 + [H]; 4.887
isopropyl: CC(C)c1cccc(C(=O)CS(C)(=O)=O)c1; CC(C)c1cc[c]c(C(=O)CS(C)(=O)=O)c1 + [H]; 4.891
tert-butyl: CC(C)(C)c1cccc(C(=O)CS(C)(=O)=O)c1; CC(C)(C)c1cc[c]c(C(=O)CS(C)(=O)=O)c1 + [H]; 4.891
vinyl: C=Cc1cccc(C(=O)CS(C)(=O)=O)c1; C=Cc1cc[c]c(C(=O)CS(C)(=O)=O)c1 + [H]; 4.896
chloro: CS(=O)(=O)CC(=O)c1cccc(Cl)c1; CS(=O)(=O)CC(=O)c1[c]ccc(Cl)c1 + [H]; 4.897
amino: CS(=O)(=O)CC(=O)c1cccc(N)c1; CS(=O)(=O)CC(=O)c1[c]ccc(N)c1 + [H]; 4.908
methylthio: CSc1cccc(C(=O)CS(C)(=O)=O)c1; CSc1cc[c]c(C(=O)CS(C)(=O)=O)c1 + [H]; 4.910
carbamoyl: CS(=O)(=O)CC(=O)c1cccc(C(N)=O)c1; CS(=O)(=O)CC(=O)c1[c]ccc(C(N)=O)c1 + [H]; 4.930

isopropenyl: C=C(C)CC(O)C(N)=O; [CH2]C(=C)C + NC(=O)[CH]O; 2.764
methoxycarbonyl: COC(=O)CC(O)C(N)=O; [CH2]C(=O)OC + NC(=O)[CH]O; 3.276
methyl: CCC(O)C(N)=O; [CH2]C + NC(=O)[CH]O; 3.291
ethyl: CCCC(O)C(N)=O; [CH2]CC + NC(=O)[CH]O; 3.303
H: CC(O)C(N)=O; [CH3] + NC(=O)[CH]O; 3.315
nitro: NC(=O)C(O)C[N+](=O)[O-]; NC(=O)[CH]O + [CH2][N+](=O)[O-]; 3.374